Calculated positions (Å) and forces (eV/Å, ±0.009), distorted molecules. Atoms in the order of the SMILES, hydrogens last

## O=CC/N=C/Cl

Energy above the relaxed shape: 1.499 eV

atom x y z Fx Fy Fz
O1 -0.594 -0.999 -2.441 1.675 0.340 0.358
C2 0.254 -0.772 -1.599 -1.943 -0.466 1.654
C3 -0.161 -0.676 -0.085 -5.159 -2.226 -2.475
N4 0.641 0.153 0.591 -0.086 7.409 5.021
C5 -0.012 1.265 1.234 1.941 -5.268 -2.614
Cl6 0.922 2.416 2.135 -0.843 -0.803 -0.701
H7 1.331 -0.621 -1.635 0.423 -0.008 -1.226
H8 -0.205 -1.743 0.324 0.393 1.243 -0.407
H9 -1.303 -0.324 -0.136 1.940 -0.807 0.163
H10 -1.155 1.254 1.215 1.659 0.586 0.227

## COc1ccc(C[C@](O)(CCO)OC)cc1

Energy above the relaxed shape: 1.861 eV

atom x y z Fx Fy Fz
C1 1.826 0.498 5.081 -1.651 3.929 2.041
O2 0.456 0.608 4.690 0.153 0.308 -2.645
C3 0.204 0.334 3.308 0.145 -1.233 2.659
C4 1.170 -0.303 2.523 0.264 -0.071 -3.449
C5 0.829 -0.687 1.141 -2.376 1.409 3.280
C6 -0.572 -0.540 0.736 4.034 -0.652 1.043
C7 -0.928 -0.888 -0.595 -0.105 -1.122 -4.117
C8 -0.625 0.225 -1.709 -2.438 -0.740 2.959
O9 -1.207 1.453 -1.172 0.662 -0.698 -1.056
C10 -1.266 -0.073 -3.030 -2.777 0.531 0.150
C11 -0.947 -1.403 -3.689 0.922 2.178 0.137
O12 0.416 -1.465 -3.974 1.217 -0.464 0.292
O13 0.713 0.235 -1.739 2.771 1.633 -1.535
C14 1.311 1.318 -2.564 -3.015 0.320 -0.651
C15 -1.483 -0.107 1.620 -1.372 2.353 3.524
C16 -1.126 0.368 2.952 -0.511 -0.436 -2.387
H17 2.088 -0.485 5.061 0.944 -2.773 0.428
H18 2.557 1.072 4.472 -0.690 -0.003 0.303
H19 1.690 0.970 6.145 1.187 -1.198 -1.817
H20 2.223 -0.355 2.834 -0.697 -0.138 -0.112
H21 1.512 -1.109 0.445 0.628 -0.183 -0.210
H22 -1.982 -1.071 -0.707 -0.549 -0.238 0.176
H23 -0.387 -1.807 -0.954 -0.490 0.705 0.435
H24 -0.892 1.503 -0.261 -0.042 0.053 -0.065
H25 -2.379 -0.087 -2.855 0.882 0.097 0.036
H26 -1.142 0.812 -3.652 0.346 -0.214 -0.432
H27 -1.428 -1.453 -4.628 -0.797 -0.185 -0.848
H28 -1.270 -2.175 -3.055 -0.448 -1.327 0.772
H29 0.858 -1.224 -3.145 0.082 -0.124 -0.440
H30 1.173 1.209 -3.687 0.182 -0.496 1.424
H31 0.785 2.289 -2.314 0.953 -1.066 0.070
H32 2.305 1.245 -2.282 1.821 0.425 0.274
H33 -2.536 0.059 1.366 0.425 -0.423 -0.220
H34 -1.900 0.772 3.599 0.341 -0.156 -0.021

## S=C(NS)NC1CCC1

Energy above the relaxed shape: 0.909 eV

atom x y z Fx Fy Fz
S1 0.946 2.779 0.161 -0.067 -0.095 -0.235
C2 0.701 1.465 1.154 -1.441 -0.977 -2.816
N3 1.114 1.541 2.388 -0.026 -3.097 3.951
S4 0.940 0.222 3.588 1.895 0.125 -1.323
N5 0.074 0.303 0.778 -0.085 1.401 -0.303
C6 -0.586 0.134 -0.478 0.463 0.701 -2.149
C7 0.330 -0.358 -1.672 -0.538 2.886 -0.422
C8 -0.827 -1.140 -2.203 -0.783 -2.588 0.933
C9 -1.413 -1.150 -0.713 -0.705 2.566 -1.992
H10 1.672 2.277 2.692 0.845 1.396 0.198
H11 2.154 -0.567 3.326 -1.829 1.338 0.218
H12 -0.118 -0.432 1.416 0.192 -0.187 0.957
H13 -1.156 1.065 -0.841 0.870 -1.264 0.885
H14 1.170 -0.890 -1.303 0.566 -0.799 0.254
H15 0.662 0.449 -2.334 0.271 -0.178 0.256
H16 -0.595 -2.158 -2.603 -0.281 0.848 0.178
H17 -1.495 -0.629 -2.896 0.244 0.166 0.148
H18 -2.473 -1.004 -0.597 -0.413 -0.272 0.104
H19 -1.064 -1.932 -0.146 0.820 -1.970 1.161